Geometry, computed (isolated molecules, Å, at the energy minimum):

Cc1nccc2c1CCC[C@H](NC(=O)Nc1nc[nH]n1)CN2, C14H19N7O

Rotational constants (GHz): 0.445, 0.194, 0.155

41
Cc1nccc2c1CCC[C@H](NC(=O)Nc1nc[nH]n1)CN2 C14H19N7O
C -3.8916 -0.0198 -2.0858
C -2.4279 -0.3686 -2.1185
N -1.7828 -0.0016 -3.2321
C -0.4801 -0.2941 -3.2984
C 0.2209 -0.9159 -2.2885
C -0.4471 -1.2942 -1.1153
C -1.8257 -1.0359 -1.0414
C -2.6298 -1.4324 0.1666
C -2.5499 -0.4161 1.3306
C -1.2316 0.3429 1.4460
C -0.0276 -0.4758 1.9078
N 1.1662 0.3012 1.6306
C 2.3214 0.0585 2.2867
O 2.4414 -0.7388 3.2019
N 3.4283 0.7964 1.8681
C 3.5551 1.6666 0.8153
N 4.7549 2.2561 0.5588
C 4.4876 2.9930 -0.5004
N 3.2072 2.8544 -0.8573
N 2.5763 1.9940 -0.0144
C 0.0851 -1.8783 1.3052
N 0.2897 -1.9421 -0.1358
H -4.5141 -0.9143 -2.1352
H -4.1598 0.5176 -1.1762
H -4.1160 0.6039 -2.9456
H 0.0280 0.0008 -4.2083
H 1.2825 -1.1009 -2.3933
H -3.6742 -1.5457 -0.1162
H -2.3083 -2.4194 0.4908
H -2.7805 -0.9233 2.2706
H -3.3343 0.3288 1.1861
H -1.3544 1.1703 2.1464
H -1.0062 0.7937 0.4764
H -0.0823 -0.6214 2.9888
H 1.1789 0.9292 0.8393
H 4.2673 0.6106 2.3891
H 5.1816 3.6270 -1.0231
H 2.7007 3.2763 -1.6133
H -0.7739 -2.4693 1.6116
H 0.9580 -2.3492 1.7546
H 1.2670 -1.9639 -0.3720

Cc1ncccc1C(=O)c1nnc(CNCO)cc1/C=N\O, C14H15N5O3

Rotational constants (GHz): 0.374, 0.181, 0.141

37
Cc1ncccc1C(=O)c1nnc(CNCO)cc1/C=N\O C14H15N5O3
C -0.4638 -4.1528 -2.3793
C -0.5205 -2.7247 -2.8307
N -1.0046 -2.5319 -4.0625
C -1.0899 -1.2859 -4.5336
C -0.7228 -0.1602 -3.8116
C -0.2390 -0.3469 -2.5285
C -0.1183 -1.6405 -2.0228
C 0.4770 -1.8523 -0.6826
O 1.0289 -2.8862 -0.3558
C 0.3837 -0.7331 0.3269
N -0.8263 -0.2024 0.4254
N -1.0784 0.7313 1.3464
C -0.1043 1.1462 2.1448
C -0.4362 2.1914 3.1916
N -1.7994 2.6647 3.2252
C -2.0937 3.7410 2.3193
O -1.6932 3.5385 0.9731
C 1.1971 0.6362 2.0685
C 1.4748 -0.3421 1.1378
C 2.8022 -0.9643 0.9761
N 3.9558 -0.4289 1.1298
O 3.9002 0.9128 1.5061
H 0.5645 -4.5089 -2.3605
H -0.8545 -4.2709 -1.3708
H -1.0415 -4.7513 -3.0770
H -1.4769 -1.1909 -5.5400
H -0.8210 0.8262 -4.2386
H 0.0518 0.5018 -1.9268
H 0.2246 3.0472 3.0398
H -0.1737 1.7626 4.1626
H -2.4429 1.8982 3.0865
H -3.1666 3.9297 2.3812
H -1.5598 4.6338 2.6410
H -1.9656 2.6468 0.7307
H 1.9618 1.0047 2.7341
H 2.8421 -1.9972 0.6661
H 4.8285 1.1583 1.5082

Cc1ncccc1Nc1cccc(/C(=N/O)P(C)C)c1, C15H18N3OP

Rotational constants (GHz): 0.540, 0.161, 0.140

38
Cc1ncccc1Nc1cccc(/C(=N/O)P(C)C)c1 C15H18N3OP
C -2.6464 1.1313 3.8310
C -2.8704 0.0190 2.8514
N -4.0976 -0.4922 2.7826
C -4.3302 -1.4892 1.9229
C -3.3439 -2.0276 1.1135
C -2.0571 -1.5107 1.1836
C -1.8066 -0.4573 2.0577
N -0.5536 0.1425 2.2103
C 0.5694 -0.0832 1.4114
C 1.8313 -0.1553 2.0045
C 2.9655 -0.3225 1.2200
C 2.8606 -0.4342 -0.1599
C 1.6023 -0.3596 -0.7601
C 1.4571 -0.4912 -2.2302
N 0.6376 -1.4090 -2.5966
O 0.5653 -1.5122 -3.9956
P 2.4832 0.5167 -3.3840
C 2.7994 1.9894 -2.3263
C 1.1923 1.2679 -4.4590
C 0.4668 -0.1689 0.0210
H -3.5988 1.4118 4.2693
H -2.1994 2.0000 3.3453
H -1.9768 0.8248 4.6396
H -5.3445 -1.8629 1.8899
H -3.5702 -2.8441 0.4434
H -1.2664 -1.9265 0.5771
H -0.3516 0.4703 3.1387
H 1.9190 -0.0895 3.0815
H 3.9348 -0.3866 1.6937
H 3.7420 -0.5963 -0.7655
H -0.0068 -2.2740 -4.1129
H 3.5396 1.7726 -1.5611
H 3.2031 2.7634 -2.9795
H 1.8949 2.3655 -1.8484
H 1.6515 2.1290 -4.9449
H 0.8706 0.5619 -5.2163
H 0.3289 1.6037 -3.8856
H -0.4947 -0.0767 -0.4624